Calculated geometry and vibrations (gas phase, Å, at the energy minimum)

C#CCC=C=CCC=C, C9H10

19
C9H10
H -4.212 1.644 -2.974
H 2.506 -3.383 1.489
H -0.593 3.386 -1.700
C -0.647 1.823 -0.239
H 1.531 -1.967 -0.179
H -1.330 2.239 0.492
H 1.856 -3.353 3.219
C -0.786 2.313 -1.662
H -0.178 -1.618 0.078
H 2.095 0.335 0.813
C 1.112 0.024 0.478
C -3.237 1.839 -2.605
C -2.125 2.057 -2.194
C 0.931 -2.036 1.858
C 0.239 0.935 0.130
H 0.248 -1.636 2.599
C 0.823 -1.457 0.478
C 1.811 -2.971 2.209
H -0.042 1.825 -2.290

Harmonic vibrations (cm^-1): 33, 42, 77, 110, 151, 191, 242, 324, 370, 401, 482, 550, 555, 642, 652, 653, 726, 878, 891, 925, 938, 952, 961, 1011, 1025, 1062, 1133, 1157, 1223, 1246, 1292, 1308, 1322, 1347, 1456, 1462, 1476, 1483, 1691, 2029, 2177, 3038, 3045, 3089, 3100, 3142, 3146, 3156, 3159, 3236, 3467
Zero-point energy: 97.5 kcal/mol
Entropy at 298.15 K (vibrations below 60 cm^-1 counted as 60): 421.9 J/(mol K)
Rotational constants (GHz): 4.909, 0.522, 0.493

C#CCC=C=CCCl, C7H7Cl

15
C7H7Cl
H -0.548 0.868 2.614
C 0.431 0.282 -2.707
C 0.650 0.363 0.916
H 0.613 2.279 -1.774
H 1.600 0.106 1.370
H -1.470 0.454 1.177
H -0.882 -3.316 3.004
C 0.617 0.801 -0.314
C -0.800 -2.317 2.653
C 0.564 1.220 -1.553
H 1.224 0.426 -3.435
H 0.414 -0.751 -2.377
Cl -1.102 0.581 -3.591
C -0.591 0.188 1.761
C -0.718 -1.183 2.255

Harmonic vibrations (cm^-1): 28, 57, 110, 163, 193, 240, 324, 344, 464, 551, 554, 647, 657, 702, 785, 854, 910, 935, 960, 1028, 1072, 1154, 1193, 1224, 1277, 1305, 1345, 1462, 1476, 1492, 2031, 2178, 3047, 3096, 3102, 3158, 3163, 3171, 3464
Zero-point energy: 71.4 kcal/mol
Entropy at 298.15 K (vibrations below 60 cm^-1 counted as 60): 400.3 J/(mol K)
Rotational constants (GHz): 3.432, 0.604, 0.550

C#CCC=C=CCOC, C8H10O

19
C8H10O
H 1.477 -1.989 -0.863
C -0.889 0.911 -0.428
H 1.158 0.132 -1.808
H -0.268 -2.109 -0.551
C 0.516 -2.290 -1.290
H -1.931 0.044 -1.999
C 0.458 1.125 2.806
C -0.752 0.814 2.044
H 2.343 1.639 3.954
C 0.251 -0.201 -2.323
H -1.624 1.102 2.634
C -0.963 0.270 -1.566
H -0.815 -0.261 1.877
C -0.778 1.534 0.716
H 0.246 0.218 -3.329
H -0.698 2.614 0.737
O 0.263 -1.603 -2.497
H 0.545 -3.349 -1.529
C 1.461 1.401 3.414

Harmonic vibrations (cm^-1): 24, 49, 78, 127, 161, 192, 215, 268, 323, 375, 450, 479, 558, 562, 646, 656, 749, 864, 919, 944, 954, 980, 1044, 1080, 1143, 1155, 1186, 1219, 1223, 1284, 1312, 1340, 1389, 1461, 1475, 1478, 1496, 1500, 1518, 2028, 2177, 3002, 3016, 3044, 3063, 3097, 3100, 3144, 3154, 3163, 3464
Zero-point energy: 97.7 kcal/mol
Entropy at 298.15 K (vibrations below 60 cm^-1 counted as 60): 424.9 J/(mol K)
Rotational constants (GHz): 2.870, 0.699, 0.617

C#CCC=C=CCl, C6H5Cl

12
C6H5Cl
C -0.448 0.021 -1.030
C -0.263 0.356 1.421
C 1.346 -1.336 -2.464
C -0.051 1.162 2.423
H 0.925 1.359 2.835
Cl -1.339 2.014 3.217
C 0.533 -0.714 -1.827
H -0.634 -1.499 0.582
C -0.458 -0.444 0.406
H -1.439 -0.131 -1.461
H -0.235 1.088 -1.070
H 2.062 -1.877 -3.031

Harmonic vibrations (cm^-1): 41, 79, 134, 211, 283, 323, 468, 510, 543, 649, 660, 724, 778, 862, 926, 959, 1039, 1149, 1223, 1268, 1317, 1425, 1475, 2027, 2180, 3047, 3104, 3159, 3216, 3465
Zero-point energy: 53.2 kcal/mol
Entropy at 298.15 K (vibrations below 60 cm^-1 counted as 60): 370.3 J/(mol K)
Rotational constants (GHz): 11.898, 0.675, 0.662

C#CCC=C=COC, C7H8O

16
C7H8O
H -1.764 1.148 0.028
H -2.786 -2.061 2.591
H 1.821 -1.511 -0.720
H 1.804 1.959 -1.745
H 0.689 0.762 1.865
O 1.780 -0.024 -2.160
C 0.159 0.894 0.928
C -1.931 -0.192 1.637
C 1.459 1.017 -1.345
C 1.356 -1.289 -1.681
H -1.612 1.873 1.623
C -2.381 -1.187 2.145
H 0.271 -1.311 -1.561
C -1.346 1.001 1.023
H 1.665 -2.015 -2.424
C 0.816 0.938 -0.203

Harmonic vibrations (cm^-1): 33, 84, 121, 157, 201, 225, 323, 346, 388, 457, 527, 645, 655, 684, 792, 885, 924, 950, 963, 1037, 1117, 1184, 1207, 1222, 1251, 1308, 1354, 1453, 1475, 1492, 1496, 1511, 2021, 2176, 3026, 3044, 3094, 3101, 3139, 3164, 3206, 3465
Zero-point energy: 79.9 kcal/mol
Entropy at 298.15 K (vibrations below 60 cm^-1 counted as 60): 393.1 J/(mol K)
Rotational constants (GHz): 4.193, 0.960, 0.819

C#CCC=C=CS, C6H6S

13
C6H6S
C 0.225 0.585 0.651
H 2.037 -1.872 1.948
S 2.655 -2.302 -0.336
H -1.807 0.899 1.245
H 0.619 1.595 0.659
H -1.524 -0.622 0.411
C -1.261 0.435 0.421
H -2.286 2.057 -2.777
C 1.029 -0.430 0.830
C -1.999 1.593 -1.866
C 1.825 -1.457 0.972
C -1.679 1.063 -0.833
H 2.166 -1.546 -1.325

Harmonic vibrations (cm^-1): 37, 113, 146, 173, 226, 292, 324, 441, 524, 533, 646, 656, 707, 734, 869, 920, 957, 968, 1037, 1140, 1222, 1277, 1321, 1431, 1476, 2019, 2177, 2709, 3045, 3101, 3150, 3177, 3464
Zero-point energy: 58.6 kcal/mol
Entropy at 298.15 K (vibrations below 60 cm^-1 counted as 60): 378.9 J/(mol K)
Rotational constants (GHz): 5.269, 0.822, 0.738